Vibrations of COC/N=C\CS(C)(=O)=O, C5H11NO3S (calculated, isolated molecules, harmonic)

Harmonic vibrations (cm^-1): 47, 72, 95, 120, 144, 194, 205, 219, 280, 304, 348, 406, 423, 452, 490, 547, 660, 708, 796, 850, 942, 959, 976, 992, 999, 1062, 1107, 1162, 1177, 1186, 1204, 1230, 1262, 1316, 1356, 1379, 1407, 1416, 1436, 1456, 1460, 1481, 1500, 1521, 1536, 1701, 3018, 3042, 3062, 3063, 3084, 3091, 3131, 3145, 3164, 3169, 3182
Zero-point energy: 4.633 eV
Entropy at 298.15 K (vibrations below 60 cm^-1 counted as 60): 442.2 J/(mol K)
Rotational constants (GHz): 2.051, 0.732, 0.649